Calculated positions (Å) and forces (eV/Å, ±0.009), distorted molecules. Atoms in the order of the SMILES, hydrogens last

**C=C[C@H](OC/C=C\C(F)F)[S@](C)=O**

Energy above the relaxed shape: 2.079 eV

{"atoms": ["C", "C", "C", "O", "C", "C", "C", "C", "F", "F", "S", "C", "O", "H", "H", "H", "H", "H", "H", "H", "H", "H", "H", "H", "H"],
 "positions": [[0.233, -3.085, -0.645], [-0.769, -2.047, -0.987], [-0.641, -0.675, -0.494], [-1.838, -0.295, 0.097], [-1.836, 0.811, 0.856], [-1.075, 0.617, 2.078], [0.198, 1.057, 2.361], [1.044, 1.91, 1.329], [1.492, 3.015, 2.076], [2.091, 1.19, 0.909], [-0.387, 0.395, -2.119], [1.293, -0.151, -2.271], [-0.335, 1.734, -1.572], [1.039, -2.775, -0.148], [0.12, -4.037, -0.891], [-1.705, -2.448, -1.402], [0.217, -0.487, 0.118], [-1.516, 1.677, 0.25], [-2.857, 1.016, 1.156], [-1.444, -0.005, 2.849], [0.767, 0.807, 3.183], [0.479, 2.3, 0.449], [1.683, 0.457, -3.278], [1.978, 0.119, -1.424], [1.353, -1.178, -2.492]],
 "forces": [[-5.817, 6.855, -1.926], [3.039, -5.503, 1.879], [-1.04, 0.16, -2.073], [-0.502, -2.929, -1.857], [-0.453, 3.481, 0.469], [3.87, 0.874, 1.85], [-1.532, 1.073, -4.506], [-2.375, 0.676, 1.832], [0.117, -1.005, -0.948], [0.613, -0.03, -0.033], [0.105, -2.343, 1.458], [2.163, 2.859, -2.508], [-0.02, 2.546, 0.144], [3.149, 1.01, 1.868], [-0.6, -3.812, -1.174], [0.396, 0.777, -0.019], [0.621, 0.124, 0.302], [-0.002, -0.221, 0.603], [-0.362, -0.118, -0.2], [-0.886, -0.666, 0.486], [0.73, -0.579, 1.888], [0.604, -0.394, 0.731], [-0.797, -1.553, 2.623], [-0.972, -0.056, -0.616], [-0.048, -1.229, -0.279]]}

**CP(C)[C@H](Cl)CC[C@@H]1CO1**

Energy above the relaxed shape: 9.785 eV

{"atoms": ["C", "P", "C", "C", "Cl", "C", "C", "C", "C", "O", "H", "H", "H", "H", "H", "H", "H", "H", "H", "H", "H", "H", "H", "H"],
 "positions": [[-0.88, 1.216, 2.603], [-1.466, -0.148, 1.838], [-1.204, -1.641, 2.733], [0.051, -0.187, 0.516], [1.419, -0.294, 1.274], [0.033, 0.773, -0.704], [0.954, 0.753, -1.499], [1.093, -0.459, -2.36], [0.935, -0.535, -3.705], [-0.263, -0.557, -3.186], [-0.788, 2.224, 2.319], [-1.443, 1.28, 3.555], [0.107, 1.102, 3.218], [-1.217, -2.504, 2.086], [-1.662, -1.593, 3.455], [0.018, -1.511, 3.098], [-0.221, -1.305, 0.111], [-1.026, 0.87, -0.842], [0.038, 1.783, 0.187], [1.9, 0.924, -1.266], [0.773, 1.895, -2.139], [1.189, -1.325, -1.823], [1.272, -1.358, -4.205], [1.071, 0.465, -4.267]],
 "forces": [[2.883, 1.369, 7.116], [-1.349, -0.448, -6.393], [13.452, 0.471, -10.912], [-7.252, -4.651, -3.439], [6.414, -0.169, 3.077], [-13.093, 2.857, 17.903], [8.853, 3.323, -14.965], [-3.178, 1.898, 2.593], [2.316, 4.703, -6.099], [-2.431, -1.229, 2.721], [-0.542, 0.918, -1.528], [-0.6, 0.323, -0.297], [-0.741, -0.348, -1.465], [-0.503, -0.116, 0.091], [-8.745, -0.078, 13.169], [-3.072, -0.776, -0.699], [0.676, 2.173, 0.49], [-0.36, -0.274, -1.594], [0.537, -1.629, -2.895], [4.108, 0.936, 2.418], [0.672, -3.384, 0.605], [0.515, -2.112, 1.204], [0.909, -2.183, -1.498], [0.533, -1.577, 0.396]]}

**N#C[C@H](CB(O)O)C1CCC1**

Energy above the relaxed shape: 1.131 eV

{"atoms": ["N", "C", "C", "C", "B", "O", "O", "C", "C", "C", "C", "H", "H", "H", "H", "H", "H", "H", "H", "H", "H", "H", "H"],
 "positions": [[-0.741, -1.789, 2.537], [-0.767, -1.233, 1.5], [-0.706, -0.554, 0.179], [-0.184, -1.474, -0.877], [-0.421, -1.036, -2.382], [-1.511, -0.088, -2.596], [0.271, -1.466, -3.419], [-0.006, 0.821, 0.179], [-0.431, 1.706, 1.375], [0.856, 1.4, 2.166], [1.407, 0.728, 0.876], [-1.844, -0.353, -0.071], [-0.628, -2.534, -0.835], [0.896, -1.657, -0.711], [-1.577, 0.012, -3.58], [0.963, -2.031, -3.244], [-0.085, 1.186, -0.816], [-0.546, 2.736, 1.015], [-1.344, 1.458, 1.948], [1.48, 2.335, 2.452], [0.79, 0.741, 2.893], [1.788, -0.339, 1.084], [2.105, 1.281, 0.283]],
 "forces": [[-0.146, 1.001, -1.849], [0.583, -0.538, 1.416], [-3.275, 0.62, 0.012], [0.711, -2.092, -0.98], [-2.773, 2.43, 1.628], [2.111, -1.861, -1.4], [-1.527, 1.34, -1.885], [0.223, -2.009, 2.566], [-1.048, 0.656, 0.269], [1.997, 4.918, -4.459], [-0.128, -1.856, -0.065], [2.013, -0.271, 0.421], [0.359, 1.416, 0.237], [-0.318, 0.099, -0.035], [-0.083, 0.069, 1.354], [2.177, -1.805, 0.598], [0.078, 0.61, -0.606], [0.248, -0.067, 0.47], [0.186, -0.083, -0.661], [-1.158, -1.626, -0.119], [-0.584, -2.83, 3.633], [-0.423, 1.551, -0.651], [0.778, 0.329, 0.106]]}

**CCOCOCC=O**

Energy above the relaxed shape: 5.454 eV

{"atoms": ["C", "C", "O", "C", "O", "C", "C", "O", "H", "H", "H", "H", "H", "H", "H", "H", "H", "H"],
 "positions": [[-2.298, 0.203, 1.026], [-0.775, -0.381, 1.238], [-0.103, 0.733, 0.628], [1.163, 0.477, 0.669], [1.926, -0.477, -0.094], [1.664, -0.115, -1.797], [0.086, -0.09, -2.011], [-0.258, 0.518, -2.846], [-2.488, 1.18, 1.712], [-2.85, -0.808, 1.416], [-2.588, 0.015, -0.077], [-0.44, -1.241, 0.706], [-0.581, -0.265, 2.413], [1.533, 0.191, 1.825], [1.774, 1.581, 0.531], [2.115, 0.949, -1.706], [2.245, -0.79, -2.186], [-0.464, -1.014, -1.634]],
 "forces": [[-0.104, -4.802, 1.218], [-3.141, 4.714, 1.895], [-1.648, -1.019, -0.817], [8.913, 3.11, 3.202], [-2.615, 0.595, -2.87], [-2.783, 5.574, 7.924], [6.746, -9.387, 7.691], [-5.464, 8.216, -9.663], [0.322, -2.501, -2.301], [0.35, 2.729, -0.05], [0.539, 1.725, 1.614], [-0.376, -1.107, 0.234], [-0.036, -1.03, -2.577], [-0.978, 0.36, -2.658], [-1.699, -2.592, -0.008], [-0.9, -1.771, -0.921], [2.718, -3.792, -2.518], [0.158, 0.977, 0.603]]}

**OCOCOCBr**

Energy above the relaxed shape: 0.608 eV

{"atoms": ["O", "C", "O", "C", "O", "C", "Br", "H", "H", "H", "H", "H", "H", "H"],
 "positions": [[-1.997, -1.395, 0.842], [-0.678, -1.075, 0.984], [-0.381, 0.268, 0.945], [-0.582, 0.857, -0.326], [0.502, 1.598, -0.767], [1.793, 0.876, -0.762], [1.682, -0.554, -2.218], [-2.402, -1.094, 1.629], [-0.174, -1.41, 1.839], [-0.16, -1.617, 0.09], [-0.819, 0.108, -1.014], [-1.303, 1.618, -0.213], [1.955, 0.302, 0.137], [2.565, 1.53, -1.076]],
 "forces": [[-0.233, -0.268, -0.409], [2.284, -1.437, -3.499], [0.09, 1.121, -0.266], [0.643, 0.603, 1.401], [3.607, -0.843, 0.346], [-3.439, -0.335, -1.072], [0.262, 0.575, 0.645], [-1.101, 0.354, 1.106], [0.089, -0.738, 1.651], [-0.782, 0.879, 1.313], [-0.586, -1.174, -1.169], [-1.259, 0.511, -0.137], [0.014, 0.171, 0.185], [0.411, 0.582, -0.091]]}

**C/C(COc1ccccc1)=N/O**

Energy above the relaxed shape: 0.150 eV

{"atoms": ["C", "C", "C", "O", "C", "C", "C", "C", "C", "C", "N", "O", "H", "H", "H", "H", "H", "H", "H", "H", "H", "H", "H"],
 "positions": [[1.308, -1.822, 1.108], [0.746, -1.97, -0.267], [-0.713, -1.674, -0.508], [-1.247, -0.785, 0.455], [-0.901, 0.531, 0.338], [-0.014, 1.03, -0.612], [0.264, 2.397, -0.63], [-0.327, 3.258, 0.281], [-1.212, 2.745, 1.228], [-1.499, 1.391, 1.26], [1.535, -2.391, -1.18], [0.864, -2.507, -2.416], [0.741, -2.43, 1.814], [1.247, -0.871, 1.417], [2.347, -2.138, 1.111], [-0.869, -1.301, -1.519], [-1.283, -2.596, -0.398], [0.465, 0.382, -1.33], [0.955, 2.78, -1.368], [-0.104, 4.315, 0.257], [-1.683, 3.405, 1.943], [-2.184, 0.975, 1.984], [1.569, -2.805, -2.996]],
 "forces": [[0.193, -3.375, -1.037], [0.047, -0.089, -0.054], [-0.007, -0.016, 0.006], [0.028, 0.0, -0.011], [-0.017, 0.016, 0.019], [-0.007, -0.007, 0.002], [0.006, 0.019, -0.002], [0.026, 0.019, -0.025], [-0.016, 0.007, 0.019], [0.005, -0.023, -0.005], [-0.041, 0.014, 0.044], [0.023, -0.011, -0.048], [0.027, -0.05, -0.046], [-0.235, 3.558, 1.141], [-0.004, -0.062, -0.015], [-0.002, 0.007, -0.007], [0.005, 0.007, -0.003], [0.007, -0.007, -0.01], [-0.014, -0.006, 0.01], [-0.004, -0.012, 0.003], [0.005, -0.005, -0.004], [0.001, 0.003, 0.004], [-0.024, 0.011, 0.017]]}